## Proton affinities, computed (gas phase, 298.15 K, ±0.5 kcal/mol)

### CC(=O)CC(C)CO

| ion formed | atom | proton affinity (kcal/mol) |
| --- | --- | --- |
| CC(=[OH+])CC(C)CO | O | 214.8 |

### CC(=O)CC(CO)CC(C)=O

| ion formed | atom | proton affinity (kcal/mol) |
| --- | --- | --- |
| CC(=O)CC(C[OH2+])CC(C)=O | O | 219.0 |
| CC(=O)CC(CO)CC(C)=[OH+] | O | 218.6 |